## Bond dissociation enthalpies, calculated (gas phase, 298.15 K, machine-learned potential, ±0.02 eV)

### C=CCOP(=O)(O)OC

bond: radicals formed | bond dissociation enthalpy (eV)
C-C: vinyl radical, [CH]=C + [CH2]OP(=O)(O)OC | 4.364
C-O: allyl radical, [CH2]C=C + COP([O])(=O)O | 3.356
O-P: C=CC[O] + CO[P](=O)O | 4.906
O-P: C=CCO[P](=O)OC + hydroxyl radical, [OH] | 5.362
O-P: C=CCO[P](=O)O + methoxy radical, C[O] | 4.898
C-O: C=CCOP([O])(=O)O + methyl radical, [CH3] | 3.938
C-H: [CH]=CCOP(=O)(O)OC + hydrogen atom, [H] | 4.849
C-H: C=[C]COP(=O)(O)OC + hydrogen atom, [H] | 4.769
C-H: C=C[CH]OP(=O)(O)OC + hydrogen atom, [H] | 3.616
O-H: C=CCOP([O])(=O)OC + hydrogen atom, [H] | 4.941
C-H: [CH2]OP(=O)(O)OCC=C + hydrogen atom, [H] | 4.344

### SCC=Cc1cccs1

C-S: sulfanyl radical, [SH] + [CH2]C=Cc1cccs1 | 2.369
C-C: [CH2]S + [CH]=Cc1cccs1 | 4.163
C-C: [CH]=CCS + [c]1cccs1 | 5.337
S-H: [S]CC=Cc1cccs1 + hydrogen atom, [H] | 3.805
C-H: S[CH]C=Cc1cccs1 + hydrogen atom, [H] | 3.355
C-H: SC[C]=Cc1cccs1 + hydrogen atom, [H] | 4.785
C-H: SCC=[C]c1cccs1 + hydrogen atom, [H] | 4.460
C-H: SCC=Cc1[c]ccs1 + hydrogen atom, [H] | 5.014
C-H: SCC=Cc1c[c]cs1 + hydrogen atom, [H] | 5.010
C-H: SCC=Cc1cc[c]s1 + hydrogen atom, [H] | 5.100

### CCC(=O)CN

C-C: methyl radical, [CH3] + [CH2]C(=O)CN | 3.666
C-C: ethyl radical, [CH2]C + NC[C]=O | 3.614
C-C: CC[C]=O + [CH2]N | 3.341
C-N: [CH2]C(=O)CC + amino radical, [NH2] | 3.496
C-H: [CH2]CC(=O)CN + hydrogen atom, [H] | 4.409
C-H: C[CH]C(=O)CN + hydrogen atom, [H] | 3.964
C-H: CCC(=O)[CH]N + hydrogen atom, [H] | 3.336
N-H: CCC(=O)C[NH] + hydrogen atom, [H] | 4.346